Acidities of C#CCN=CC (calculated, gas phase, 298.15 K, from a machine-learned potential, ±1.8 kJ/mol):

ion formed	atom	deprotonation enthalpy (kJ/mol)
[C-]#CCN=CC	C	1583.9